Calculated geometry (gas phase, Å, at the energy minimum)

C=C[C@H](F)CCF, C5H8F2:

Rotational constants (GHz): 6.164, 1.345, 1.255

15
C=C[C@H](F)CCF
C 2.085 1.312 -0.945
C 1.426 0.794 0.087
C 0.454 -0.335 -0.015
F 0.405 -0.805 -1.324
C -0.950 0.074 0.387
C -1.911 -1.089 0.386
F -1.536 -1.996 1.372
H 1.955 0.918 -1.942
H 2.769 2.136 -0.808
H 1.567 1.189 1.086
H 0.784 -1.174 0.603
H -1.302 0.835 -0.312
H -0.924 0.520 1.382
H -2.925 -0.764 0.610
H -1.897 -1.615 -0.566

COC(=O)CC(O)(O)c1ccc([N+](=O)[O-])cc1, C10H11NO6:

Rotational constants (GHz): 1.455, 0.183, 0.176

28
COC(=O)CC(O)(O)c1ccc([N+](=O)[O-])cc1
C 4.996 -0.833 -0.276
O 3.598 -0.880 -0.600
C 2.784 -0.554 0.399
O 3.175 -0.244 1.503
C 1.333 -0.643 0.007
C 0.533 0.524 0.591
O 1.112 1.678 0.015
O 0.607 0.565 1.981
C -0.930 0.397 0.205
C -1.337 0.783 -1.071
C -2.660 0.638 -1.463
C -3.561 0.103 -0.556
N -4.964 -0.055 -0.963
O -5.266 0.286 -2.097
O -5.743 -0.519 -0.144
C -3.187 -0.287 0.720
C -1.858 -0.139 1.096
H 5.277 0.178 0.003
H 5.214 -1.508 0.546
H 5.510 -1.142 -1.178
H 1.242 -0.653 -1.076
H 0.929 -1.576 0.400
H 0.734 2.436 0.470
H 1.539 0.423 2.208
H -0.615 1.208 -1.753
H -2.999 0.932 -2.444
H -3.926 -0.693 1.392
H -1.537 -0.426 2.085